# Computed enthalpies of homolysis (isolated molecules, 298.15 K, ±1.9 kJ/mol)

## N#CCC(=O)CN

bond: radicals formed | enthalpy of homolysis (kJ/mol)
- C-C: [C]#N + [CH2]C(=O)CN | 469.9
- C-C: [CH2]C#N + NC[C]=O | 310.0
- C-C: N#CC[C]=O + [CH2]N | 332.4
- C-N: [CH2]C(=O)CC#N + [NH2] | 333.2
- C-H: N#C[CH]C(=O)CN + [H] | 373.6
- C-H: N#CCC(=O)[CH]N + [H] | 307.7
- N-H: N#CCC(=O)C[NH] + [H] | 422.7

## COCC1=CC1

- C-O: [CH3] + [O]CC1=CC1 | 351.3
- C-O: C[O] + [CH2]C1=CC1 | 285.6
- C-C: [CH2]OC + [C]1=CC1 | 404.0
- C-H: [CH2]OCC1=CC1 + [H] | 403.0
- C-H: CO[CH]C1=CC1 + [H] | 327.2
- C-H: COCC1=[C]C1 + [H] | 454.4
- C-H: COCC1=C[CH]1 + [H] | 415.3

## C=CCC(=O)CCN

- C-C: [CH]=C + [CH2]C(=O)CCN | 394.4
- C-C: [CH2]C=C + NCC[C]=O | 289.4
- C-C: C=CC[C]=O + [CH2]CN | 357.2
- C-C: [CH2]C(=O)CC=C + [CH2]N | 326.7
- C-N: [CH2]CC(=O)CC=C + [NH2] | 363.1
- C-H: [CH]=CCC(=O)CCN + [H] | 463.9
- C-H: C=[C]CC(=O)CCN + [H] | 453.3
- C-H: C=C[CH]C(=O)CCN + [H] | 336.4
- C-H: C=CCC(=O)[CH]CN + [H] | 392.3
- C-H: C=CCC(=O)C[CH]N + [H] | 384.4
- N-H: C=CCC(=O)CC[NH] + [H] | 421.8

## C#CC1CCCC1Cl

- C-C: [C]#C + ClC1[CH]CCC1 | 503.0
- C-Cl: C#CC1[CH]CCC1 + [Cl] | 351.2
- C-H: [C]#CC1CCCC1Cl + [H] | 557.5
- C-H: C#C[C]1CCCC1Cl + [H] | 355.5
- C-H: C#CC1[CH]CCC1Cl + [H] | 410.5
- C-H: C#CC1C[CH]CC1Cl + [H] | 406.2
- C-H: C#CC1CC[CH]C1Cl + [H] | 401.4
- C-H: C#CC1CCC[C]1Cl + [H] | 403.3